Acidities, calculated (gas phase, 298.15 K, machine-learned potential, ±2 kJ/mol):

CC(=O)NC1COC(O[N+](=O)[O-])C1:

ion formed: atom, deprotonation enthalpy (kJ/mol)
- CC(=O)[N-]C1COC(O[N+](=O)[O-])C1: N, 1452
- [CH2-]C(=O)NC1COC(O[N+](=O)[O-])C1: C, 1535

C#CCCC(=N)C1CCC1:

- [C-]#CCCC(=N)C1CCC1: C, 1566

COc1coc(Cl)c1NC(=O)c1cc(C(C)C)cnn1:

- COc1coc(Cl)c1[N-]C(=O)c1cc(C(C)C)cnn1: N, 1445

Nc1cccc(C=O)n1:

- [NH-]c1cccc(C=O)n1: N, 1480

CC(=O)COc1cccc(NC(C)=O)c1:

- CC(=O)COc1cccc([N-]C(C)=O)c1: N, 1441
- CC(=O)[CH-]Oc1cccc(NC(C)=O)c1: C, 1492
- [CH2-]C(=O)COc1cccc(NC(C)=O)c1: C, 1500
- [CH2-]C(=O)Nc1cccc(OCC(C)=O)c1: C, 1524